Computed positions (Å), relaxed molecules. Atoms in the order of the SMILES, hydrogens last

CN(C)CC(=O)C(=O)CCc1ccccc1

atom,x (Å),y (Å),z (Å)
C1,2.045,-1.686,0.155
N2,1.504,-1.777,1.502
C3,2.575,-1.676,2.477
C4,0.520,-0.752,1.742
C5,-0.776,-0.967,1.002
O6,-1.007,-1.882,0.247
C7,-1.871,0.076,1.290
O8,-1.792,0.759,2.288
C9,-2.983,0.206,0.285
C10,-2.703,1.426,-0.614
C11,-1.352,1.341,-1.274
C12,-0.284,2.105,-0.806
C13,0.979,1.992,-1.381
C14,1.190,1.107,-2.430
C15,0.130,0.337,-2.903
C16,-1.128,0.455,-2.329
H17,1.248,-1.788,-0.576
H18,2.759,-2.493,0.003
H19,2.560,-0.726,-0.014
H20,3.118,-0.720,2.408
H21,3.287,-2.483,2.312
H22,2.171,-1.773,3.483
H23,0.874,0.263,1.480
H24,0.271,-0.712,2.804
H25,-3.039,-0.701,-0.313
H26,-3.918,0.350,0.823
H27,-3.489,1.491,-1.366
H28,-2.754,2.327,-0.003
H29,-0.445,2.796,0.013
H30,1.795,2.596,-1.007
H31,2.169,1.016,-2.878
H32,0.287,-0.356,-3.718
H33,-1.946,-0.153,-2.698

Bonds of each atom but hydrogen, with their lengths:
C1: N2 1.454, H17 1.086, H18 1.088, H19 1.102
N2: C1 1.454, C3 1.452, C4 1.441
C3: N2 1.452, H20 1.102, H21 1.089, H22 1.088
C4: N2 1.441, C5 1.508, H23 1.106, H24 1.092
C5: C4 1.508, O6 1.209, C7 1.539
O6: C5 1.209
C7: C5 1.539, O8 1.212, C9 1.504
O8: C7 1.212
C9: C7 1.504, C10 1.541, H25 1.088, H26 1.088
C10: C9 1.541, C11 1.506, H27 1.090, H28 1.090
C11: C10 1.506, C12 1.394, C16 1.396
C12: C11 1.394, C13 1.392, H29 1.084
C13: C12 1.392, C14 1.389, H30 1.082
C14: C13 1.389, C15 1.393, H31 1.080
C15: C14 1.393, C16 1.388, H32 1.081
C16: C11 1.396, C15 1.388, H33 1.084

Double bonds: C5=O6, C7=O8
Aromatic bonds: C11:C12, C11:C16, C12:C13, C13:C14, C14:C15, C15:C16

Nc1ccc(-c2ccc(B(O)O)[nH]2)cc1

atom,x (Å),y (Å),z (Å)
N1,0.584,-3.564,3.470
C2,0.299,-2.652,2.450
C3,1.325,-2.048,1.725
C4,1.041,-1.098,0.754
C5,-0.273,-0.710,0.482
C6,-0.583,0.292,-0.533
C7,-1.726,0.484,-1.294
C8,-1.497,1.596,-2.130
C9,-0.222,2.076,-1.875
B10,0.573,3.255,-2.448
O11,-0.005,4.046,-3.402
O12,1.842,3.442,-1.954
N13,0.308,1.254,-0.902
C14,-1.295,-1.319,1.215
C15,-1.019,-2.275,2.179
H16,1.461,-4.043,3.360
H17,-0.161,-4.213,3.659
H18,2.353,-2.331,1.916
H19,1.859,-0.677,0.183
H20,-2.606,-0.135,-1.263
H21,-2.176,2.012,-2.856
H22,0.544,4.762,-3.723
H23,2.318,4.188,-2.316
H24,1.205,1.409,-0.478
H25,-2.321,-1.026,1.036
H26,-1.828,-2.724,2.741

Bonds of each atom but hydrogen, with their lengths:
N1: C2 1.398, H16 1.005, H17 1.006
C2: N1 1.398, C3 1.394, C15 1.397
C3: C2 1.394, C4 1.388, H18 1.083
C4: C3 1.388, C5 1.397, H19 1.083
C5: C4 1.397, C6 1.460, C14 1.397
C6: C5 1.460, C7 1.387, N13 1.362
C7: C6 1.387, C8 1.410, H20 1.076
C8: C7 1.410, C9 1.386, H21 1.078
C9: C8 1.386, B10 1.533, N13 1.380
B10: C9 1.533, O11 1.367, O12 1.375
O11: B10 1.367, H22 0.958
O12: B10 1.375, H23 0.956
N13: C6 1.362, C9 1.380, H24 1.004
C14: C5 1.397, C15 1.385, H25 1.082
C15: C2 1.397, C14 1.385, H26 1.083

Aromatic bonds: C2:C3, C2:C15, C3:C4, C4:C5, C5:C14, C6:C7, C6:N13, C7:C8, C8:C9, C9:N13, C14:C15

N/C=C(\N)C1CC1

atom,x (Å),y (Å),z (Å)
N1,-1.850,1.839,0.756
C2,-0.886,1.182,-0.051
C3,-0.008,0.326,0.485
N4,0.029,0.122,1.879
C5,1.042,-0.371,-0.289
C6,0.859,-1.830,-0.633
C7,0.811,-0.781,-1.709
H8,-2.387,2.514,0.236
H9,-1.424,2.308,1.544
H10,-0.896,1.371,-1.113
H11,-0.886,0.229,2.298
H12,0.407,-0.784,2.113
H13,2.056,-0.082,-0.039
H14,-0.080,-2.284,-0.351
H15,1.720,-2.478,-0.589
H16,-0.154,-0.565,-2.143
H17,1.644,-0.716,-2.392

Bonds of each atom but hydrogen, with their lengths:
N1: C2 1.419, H8 1.007, H9 1.011
C2: N1 1.419, C3 1.338, H10 1.079
C3: C2 1.338, N4 1.409, C5 1.479
N4: C3 1.409, H11 1.012, H12 1.009
C5: C3 1.479, C6 1.510, C7 1.496, H13 1.084
C6: C5 1.510, C7 1.503, H14 1.080, H15 1.078
C7: C5 1.496, C6 1.503, H16 1.080, H17 1.079

Double bond: C2=C3

C2=C3 Z: N1 and N4 on the same side